Bond dissociation enthalpies, computed (gas phase, 298.15 K, ±2 kJ/mol)

NCCC(=O)c1cccc(C(N)=O)c1:

bond  radicals formed                      bond dissociation enthalpy (kJ/mol)
C-C   [CH2]N + [CH2]C(=O)c1cccc(C(N)=O)c1  327
C-C   [CH2]CN + NC(=O)c1cccc([C]=O)c1      361
C-N   [NH2] + [CH2]CC(=O)c1cccc(C(N)=O)c1  362
C-H   N[CH]CC(=O)c1cccc(C(N)=O)c1 + [H]    386
C-H   NC[CH]C(=O)c1cccc(C(N)=O)c1 + [H]    389
C-N   NCCC(=O)c1cccc([C]=O)c1 + [NH2]      412
C-C   NCC[C]=O + NC(=O)c1c[c]ccc1          413
N-H   [NH]CCC(=O)c1cccc(C(N)=O)c1 + [H]    420
C-C   NCCC(=O)c1c[c]ccc1 + N[C]=O          420
C-H   NCCC(=O)c1[c]c(C(N)=O)ccc1 + [H]     461
N-H   [NH]C(=O)c1cccc(C(=O)CCN)c1 + [H]    463
C-H   NCCC(=O)c1cc[c]c(C(N)=O)c1 + [H]     464
C-H   NCCC(=O)c1[c]ccc(C(N)=O)c1 + [H]     470
C-H   NCCC(=O)c1c[c]cc(C(N)=O)c1 + [H]     472

NCCC(=O)c1cccc(C2CC2)c1:

bond  radicals formed                     bond dissociation enthalpy (kJ/mol)
C-C   [CH2]N + [CH2]C(=O)c1cccc(C2CC2)c1  323
C-C   [CH2]CN + O=[C]c1cccc(C2CC2)c1      355
C-N   [NH2] + [CH2]CC(=O)c1cccc(C2CC2)c1  360
C-H   N[CH]CC(=O)c1cccc(C2CC2)c1 + [H]    386
C-H   NC[CH]C(=O)c1cccc(C2CC2)c1 + [H]    388
C-H   NCCC(=O)c1cccc([C]2CC2)c1 + [H]     405
C-C   NCC[C]=O + [c]1cccc(C2CC2)c1        408
N-H   [NH]CCC(=O)c1cccc(C2CC2)c1 + [H]    421
C-H   NCCC(=O)c1cccc(C2[CH]C2)c1 + [H]    453
C-H   NCCC(=O)c1[c]ccc(C2CC2)c1 + [H]     466
C-H   NCCC(=O)c1c[c]cc(C2CC2)c1 + [H]     467
C-C   NCCC(=O)c1c[c]ccc1 + [CH]1CC1       468
C-H   NCCC(=O)c1[c]c(C2CC2)ccc1 + [H]     469
C-H   NCCC(=O)c1cc[c]c(C2CC2)c1 + [H]     473

NCCC(=O)c1cccc(C=O)c1:

bond  radicals formed                   bond dissociation enthalpy (kJ/mol)
C-C   [CH2]N + [CH2]C(=O)c1cccc(C=O)c1  327
C-C   [CH2]CN + O=[C]c1cccc(C=O)c1      362
C-N   [NH2] + [CH2]CC(=O)c1cccc(C=O)c1  363
C-H   NCCC(=O)c1cccc([C]=O)c1 + [H]     381
C-H   N[CH]CC(=O)c1cccc(C=O)c1 + [H]    384
C-H   NC[CH]C(=O)c1cccc(C=O)c1 + [H]    391
C-C   NCC[C]=O + O=Cc1c[c]ccc1          411
C-C   NCCC(=O)c1c[c]ccc1 + [CH]=O       413
N-H   [NH]CCC(=O)c1cccc(C=O)c1 + [H]    422
C-H   NCCC(=O)c1[c]ccc(C=O)c1 + [H]     469
C-H   NCCC(=O)c1[c]c(C=O)ccc1 + [H]     471
C-H   NCCC(=O)c1c[c]cc(C=O)c1 + [H]     473
C-H   NCCC(=O)c1cc[c]c(C=O)c1 + [H]     475

NCCC(=O)c1cccc(CN)c1:

bond  radicals formed                  bond dissociation enthalpy (kJ/mol)
C-N   [CH2]c1cccc(C(=O)CCN)c1 + [NH2]  308
C-C   [CH2]N + [CH2]C(=O)c1cccc(CN)c1  328
C-H   N[CH]c1cccc(C(=O)CCN)c1 + [H]    336
C-C   [CH2]CN + NCc1cccc([C]=O)c1      359
C-N   [NH2] + [CH2]CC(=O)c1cccc(CN)c1  363
C-H   N[CH]CC(=O)c1cccc(CN)c1 + [H]    386
C-H   NC[CH]C(=O)c1cccc(CN)c1 + [H]    396
C-C   NCCC(=O)c1c[c]ccc1 + [CH2]N      400
C-C   NCC[C]=O + NCc1c[c]ccc1          413
N-H   [NH]Cc1cccc(C(=O)CCN)c1 + [H]    418
N-H   [NH]CCC(=O)c1cccc(CN)c1 + [H]    423
C-H   NCCC(=O)c1[c]c(CN)ccc1 + [H]     468
C-H   NCCC(=O)c1[c]ccc(CN)c1 + [H]     469
C-H   NCCC(=O)c1c[c]cc(CN)c1 + [H]     471
C-H   NCCC(=O)c1cc[c]c(CN)c1 + [H]     471

NCCC(=O)c1cccc(CO)c1:

bond  radicals formed                  bond dissociation enthalpy (kJ/mol)
C-C   [CH2]N + [CH2]C(=O)c1cccc(CO)c1  327
C-O   [CH2]c1cccc(C(=O)CCN)c1 + [OH]   341
C-H   NCCC(=O)c1cccc([CH]O)c1 + [H]    353
C-C   [CH2]CN + O=[C]c1cccc(CO)c1      359
C-N   [NH2] + [CH2]CC(=O)c1cccc(CO)c1  363
C-H   NC[CH]C(=O)c1cccc(CO)c1 + [H]    392
C-H   N[CH]CC(=O)c1cccc(CO)c1 + [H]    394
C-C   NCC[C]=O + OCc1c[c]ccc1          412
C-C   NCCC(=O)c1c[c]ccc1 + [CH2]O      415
N-H   [NH]CCC(=O)c1cccc(CO)c1 + [H]    421
O-H   NCCC(=O)c1cccc(C[O])c1 + [H]     439
C-H   NCCC(=O)c1[c]ccc(CO)c1 + [H]     468
C-H   NCCC(=O)c1[c]c(CO)ccc1 + [H]     470
C-H   NCCC(=O)c1c[c]cc(CO)c1 + [H]     471
C-H   NCCC(=O)c1cc[c]c(CO)c1 + [H]     473

NCCC(=O)c1cccc(F)c1:

bond  radicals formed                 bond dissociation enthalpy (kJ/mol)
C-C   [CH2]N + [CH2]C(=O)c1cccc(F)c1  328
C-C   [CH2]CN + O=[C]c1cccc(F)c1      362
C-N   [NH2] + [CH2]CC(=O)c1cccc(F)c1  364
C-H   N[CH]CC(=O)c1cccc(F)c1 + [H]    387
C-H   NC[CH]C(=O)c1cccc(F)c1 + [H]    391
C-C   NCC[C]=O + Fc1c[c]ccc1          411
N-H   [NH]CCC(=O)c1cccc(F)c1 + [H]    421
C-H   NCCC(=O)c1[c]ccc(F)c1 + [H]     472
C-H   NCCC(=O)c1c[c]cc(F)c1 + [H]     474
C-H   NCCC(=O)c1[c]c(F)ccc1 + [H]     479
C-H   NCCC(=O)c1cc[c]c(F)c1 + [H]     483
C-F   NCCC(=O)c1c[c]ccc1 + [F]        528

NCCC(=O)c1cccc(S)c1:

bond  radicals formed                 bond dissociation enthalpy (kJ/mol)
C-C   [CH2]N + [CH2]C(=O)c1cccc(S)c1  328
S-H   NCCC(=O)c1cccc([S])c1 + [H]     338
C-C   [CH2]CN + O=[C]c1cccc(S)c1      361
C-N   [NH2] + [CH2]CC(=O)c1cccc(S)c1  364
C-S   NCCC(=O)c1c[c]ccc1 + [SH]       367
C-H   N[CH]CC(=O)c1cccc(S)c1 + [H]    386
C-H   NC[CH]C(=O)c1cccc(S)c1 + [H]    391
C-C   NCC[C]=O + Sc1c[c]ccc1          412
N-H   [NH]CCC(=O)c1cccc(S)c1 + [H]    421
C-H   NCCC(=O)c1[c]ccc(S)c1 + [H]     471
C-H   NCCC(=O)c1[c]c(S)ccc1 + [H]     472
C-H   NCCC(=O)c1c[c]cc(S)c1 + [H]     473
C-H   NCCC(=O)c1cc[c]c(S)c1 + [H]     474

NCc1cccc(C(=O)CC(=O)O)c1:

bond  radicals formed                      bond dissociation enthalpy (kJ/mol)
C-N   [NH2] + [CH2]c1cccc(C(=O)CC(=O)O)c1  310
C-C   NCc1cccc([C]=O)c1 + [CH2]C(=O)O      331
C-H   N[CH]c1cccc(C(=O)CC(=O)O)c1 + [H]    336
C-C   [CH2]C(=O)c1cccc(CN)c1 + O=[C]O      360
C-H   NCc1cccc(C(=O)[CH]C(=O)O)c1 + [H]    382
C-C   [CH2]N + O=C(O)CC(=O)c1c[c]ccc1      403
C-C   NCc1c[c]ccc1 + O=[C]CC(=O)O          419
N-H   [NH]Cc1cccc(C(=O)CC(=O)O)c1 + [H]    420
C-O   NCc1cccc(C(=O)C[C]=O)c1 + [OH]       462
O-H   NCc1cccc(C(=O)CC([O])=O)c1 + [H]     464
C-H   NCc1cc[c]c(C(=O)CC(=O)O)c1 + [H]     470
C-H   NCc1[c]c(C(=O)CC(=O)O)ccc1 + [H]     472
C-H   NCc1[c]ccc(C(=O)CC(=O)O)c1 + [H]     472
C-H   NCc1c[c]cc(C(=O)CC(=O)O)c1 + [H]     473